## Calculated electron affinities of radicals (gas phase, 298.15 K, ±2 kJ/mol)

radical: anion, electron affinity (kJ/mol)
COC[C](CCN(C)C)S(C)(=O)=O: COC[C-](CCN(C)C)S(C)(=O)=O, 196.6
COCC(C[CH]S(C)(=O)=O)C(=O)OC: COCC(C[CH-]S(C)(=O)=O)C(=O)OC, 207.7
COC[C](CCS(C)(=O)=O)C(=O)OC: COC[C-](CCS(C)(=O)=O)C(=O)OC, 214.8
COC[C](CCO)C(C)=O: COC[C-](CCO)C(C)=O, 219.2
[CH2]S(=O)(=O)C(CCN(C)C)COC: [CH2-]S(=O)(=O)C(CCN(C)C)COC, 220.2
[CH2]S(=O)(=O)CCC(COC)C(=O)OC: [CH2-]S(=O)(=O)CCC(COC)C(=O)OC, 228.9
[CH2]C(=O)C(CCO)COC: [CH2-]C(=O)C(CCO)COC, 237.2